One bond to hydrogen stretched or pressed: computed positions (nm) and forces (kJ/mol/nm, ±9); atoms in the order of the SMILES, hydrogens last

molecule,bond,relaxed length (nm),length (nm),"force on H, away from its neighbour (kJ/mol/nm)",energy above the relaxed shape (kJ/mol)
CC(=O)/C=C/C=C/c1ccc(C)cc1,C12–H25,0.1088,0.1000,3652,14.7

CC(=O)/C=C/C=C/c1ccc(C)cc1

atom x y z Fx Fy Fz
C1 -0.4900 -0.2034 0.1618 8 -23 4
C2 -0.3731 -0.2964 0.1841 15 -6 2
O3 -0.3889 -0.4059 0.2351 -7 19 -12
C4 -0.2382 -0.2533 0.1435 -8 35 -12
C5 -0.2099 -0.1339 0.0879 -11 -49 26
C6 -0.0770 -0.0930 0.0496 7 50 -28
C7 -0.0513 0.0276 -0.0049 20 -56 12
C8 0.0790 0.0787 -0.0467 -32 -3 7
C9 0.0879 0.2091 -0.0963 -19 10 -3
C10 0.2095 0.2627 -0.1363 14 -20 2
C11 0.3267 0.1876 -0.1285 -39 62 -26
C12 0.4581 0.2450 -0.1732 -2643 1875 -1199
C13 0.3180 0.0572 -0.0793 11 25 -2
C14 0.1967 0.0035 -0.0391 22 -41 10
H15 -0.5002 -0.1795 0.0560 -3 1 3
H16 -0.5803 -0.2520 0.1972 -4 0 -4
H17 -0.4753 -0.1099 0.2157 2 10 1
H18 -0.1598 -0.3257 0.1621 0 0 1
H19 -0.2897 -0.0626 0.0702 -8 11 -4
H20 0.0029 -0.1640 0.0668 12 -9 5
H21 -0.1349 0.0952 -0.0195 -11 17 -3
H22 -0.0019 0.2692 -0.1031 -4 -2 5
H23 0.2136 0.3641 -0.1737 -1 2 -1
H24 0.4643 0.2474 -0.2821 -56 40 -4
H25 0.5347 0.1903 -0.1394 2787 -2004 1247
H26 0.4705 0.3471 -0.1375 -52 40 -25
H27 0.4077 -0.0028 -0.0721 3 -6 -1
H28 0.1941 -0.0979 -0.0015 -4 20 -6